A distorted molecule, computed positions (Å) and forces (eV/Å, ±0.009). Atoms in the order of the SMILES, hydrogens last

# [N-]=[N+]=NC(=O)CC(=O)OCC(=O)O

Energy above the relaxed shape: 0.28 eV

atom x y z Fx Fy Fz
N1 5.36 -0.01 1.11 -0.03 -0.01 0.01
N2 4.37 -0.51 0.97 -0.01 -0.01 -0.05
N3 3.30 -1.15 0.87 -0.04 -0.06 -0.08
C4 2.28 -0.39 0.24 0.14 0.76 0.54
O5 2.42 0.75 -0.14 0.25 0.11 -0.20
C6 1.00 -1.12 0.16 1.26 -3.57 -3.06
C7 -0.08 -0.37 -0.50 -0.54 0.93 0.31
O8 -0.43 -0.40 -1.65 0.18 -0.21 0.10
O9 -0.62 0.43 0.44 -0.42 0.30 -0.10
C10 -1.68 1.24 -0.04 0.00 0.04 0.03
C11 -2.94 0.42 -0.21 0.00 0.09 -0.02
O12 -3.07 -0.73 0.08 0.00 -0.08 0.02
O13 -3.92 1.20 -0.71 0.01 0.01 0.00
H14 1.23 -2.04 -0.57 -0.38 1.80 1.45
H15 0.74 -1.59 1.07 -0.37 -0.08 1.04
H16 -1.43 1.71 -0.98 0.00 -0.01 0.02
H17 -1.85 2.00 0.72 -0.02 0.01 0.00
H18 -4.70 0.63 -0.79 -0.02 -0.01 -0.01